# Tautomeric equilibria, calculated (isolated molecules, 298.15 K, from a machine-learned potential, ±3 kJ/mol)

| tautomer A | tautomer B | ΔH (A to B) (kJ/mol) | ΔG (A to B) (kJ/mol) | B at equilibrium (%) |
| --- | --- | --- | --- | --- |
| C=Cc1c(C(=C)O)cccc1N(C)C | C=Cc1c(C(C)=O)cccc1N(C)C | -47.7 | -50.7 | >99 |
| C=Cc1c(CN)cccc1OC(=C)O | C=Cc1c(CN)cccc1OC(C)=O | -101.6 | -105.6 | >99 |
| C=Cc1c(F)cccc1C(=N)O | C=Cc1c(F)cccc1C(N)=O | -50.4 | -51.4 | >99 |
| C=Cc1c(OC)cccc1C(=C)O | C=Cc1c(OC)cccc1C(C)=O | -47.4 | -50.0 | >99 |
| C=CC1=CC=CC(C(=O)O)C1=O | C=Cc1cccc(C(=O)O)c1O | -110.2 | -108.3 | >99 |
| C=CC1C=CC=C(C(=O)O)C1=O | C=Cc1cccc(C(=O)O)c1O | -113.6 | -112.1 | >99 |
| C=Cc1cccc(C(C)(C)C)c1C(=C)O | C=Cc1cccc(C(C)(C)C)c1C(C)=O | -48.0 | -48.7 | >99 |
| C=C(O)N=C1C(CN)=CC=CC1C(=C)O | CC(=O)Nc1c(CN)cccc1C(C)=O | -271.4 | -270.7 | >99 |
| C=C(O)N=C1C(CN)=CCC=C1C(=C)O | CC(=O)Nc1c(CN)cccc1C(C)=O | -256.4 | -262.3 | >99 |
| CC(O)=Nc1cccc(C(F)(F)F)c1C(F)(F)F | CC(=O)Nc1cccc(C(F)(F)F)c1C(F)(F)F | -37.4 | -38.8 | >99 |
| C=C(O)Nc1cccc(C(F)(F)F)c1C(F)(F)F | CC(=O)Nc1cccc(C(F)(F)F)c1C(F)(F)F | -99.1 | -102.1 | >99 |
| CC(O)=Nc1cccc(CO)c1C(C)C | CC(=O)Nc1cccc(CO)c1C(C)C | -36.5 | -39.2 | >99 |
| C=C(O)Nc1cccc(CO)c1C(C)C | CC(=O)Nc1cccc(CO)c1C(C)C | -98.5 | -101.4 | >99 |
| CC(O)=Nc1cccc(F)c1O | CC(=O)Nc1cccc(F)c1O | -46.4 | -49.6 | >99 |
| C=C(O)N=C1C=CCC(F)C1=O | CC(=O)Nc1cccc(F)c1O | -211.5 | -212.7 | >99 |
| C=C(O)Nc1cccc(F)c1O | CC(=O)Nc1cccc(F)c1O | -103.9 | -106.7 | >99 |
| CC(=O)N=C1C=CCC(F)C1=O | CC(=O)Nc1cccc(F)c1O | -131.6 | -130.4 | >99 |